Enthalpies of isomers (calculated, gas phase, 298.15 K)

C8H9F2N3O2 (±0.2 kcal/mol):

isomer	ΔH relative to the lowest isomer listed (kcal/mol)
O=C(O)[C@H]1C[C@@H](C(F)F)Cc2[nH]nnc21	0.5
O=C(O)[C@H]1C[C@H](C(F)F)Cc2[nH]nnc21	0.0

C15H16N6OS (±0.3 kcal/mol):

isomer	ΔH relative to the lowest isomer listed (kcal/mol)
CNc1nnc2c(CCO)c(/C=N\c3cc(C)sn3)ccc2n1	3.1
CNc1nnc2c(CCO)c(/C=N/c3cc(C)sn3)ccc2n1	0.0

C8H12O (±0.4 kcal/mol):

isomer	ΔH relative to the lowest isomer listed (kcal/mol)
C=C[C@H]1CCC[C@@H]1C=O	0.0
O=C1CC[C@H]1C1CCC1	16.6
CC(=O)C/C=C\C1CC1	14.1
COC1=C[C@H](C2CC2)C1	42.1
C=C(C1CCC1)[C@H]1CO1	40.5
C#CCC[C@H](C)CC=O	25.6
CC#CCCC[C@H]1CO1	44.8
C=C(C)COCC#CC	42.7

C9H14OS (±0.5 kcal/mol):

isomer	ΔH relative to the lowest isomer listed (kcal/mol)
C=C[C@H](S/C=C\CC)C(C)=O	4.3
C=C[C@H](S/C=C\CO)C(=C)C	21.7
C=C[C@H](C)S/C=C\CC(C)=O	1.9
C=C[C@H](CC)S/C=C/C(C)=O	0.0
C=C[C@H](S/C=C\CO)C1CC1	29.8

C12H13N5 (±0.7 kcal/mol):

isomer	ΔH relative to the lowest isomer listed (kcal/mol)
C#CN(c1cn(C)nn1)[C@H](N)c1ccccc1	57.4
c1ccc2nn(CCCc3nnc[nH]3)cc2c1	0.0
NNc1ccc(/N=N/c2ccc(N)cc2)cc1	27.5

C10H11FN4O2 (±0.3 kcal/mol):

isomer	ΔH relative to the lowest isomer listed (kcal/mol)
N#Cc1cnc(OC(=O)[C@H]2CCC[C@H](F)N2)[nH]1	4.0
N#Cc1cnc(OC(=O)[C@H]2CCC[C@@H](F)N2)[nH]1	0.0

C10H12F3NO3 (±0.3 kcal/mol):

isomer	ΔH relative to the lowest isomer listed (kcal/mol)
Nc1ccc(C[C@H](O)[C@H](O)OC(F)(F)F)cc1	0.0
Nc1ccc(C[C@H](O)[C@@H](O)OC(F)(F)F)cc1	0.9

C9H13F3O2 (±0.2 kcal/mol):

isomer	ΔH relative to the lowest isomer listed (kcal/mol)
C=C[C@H](OC/C=C\CCO)C(F)(F)F	0.5
C=C[C@H](OC/C=C/CCO)C(F)(F)F	0.0